Bonds broken and formed, calculated (isolated molecules, 298.15 K, bond dissociation enthalpies in kJ/mol, ±1.9 kJ/mol)

N=C(O)CC(F)F + hydrogen chloride (Cl) → N=C(O)CC(F)Cl + hydrogen fluoride (F): ΔH 9.8 kJ/mol
  broken: C-F in N=C(O)CC(F)F 505.2, Cl-H in hydrogen chloride (Cl) 431.1
  formed: C-Cl in N=C(O)CC(F)Cl 356.2, F-H in hydrogen fluoride (F) 570.3